Calculated geometry and vibrations of N[C@@H](C(=O)NCCO)c1ccccc1, C10H14N2O2 (isolated molecules, Å, at the energy minimum)

28
N[C@@H](C(=O)NCCO)c1ccccc1
H -2.4827 1.9081 0.7348
H -3.3747 -1.4491 0.1024
C 0.3748 -0.8629 -1.3220
H 1.5625 -1.5915 0.9981
H 1.3693 -2.5392 -1.9191
O -1.9370 -1.4389 -1.0958
H -0.4773 1.0388 0.1488
H 4.0248 1.8832 1.5318
O -3.9456 -1.0881 0.7959
C -1.0521 -0.6385 -0.8070
N 0.6114 -2.2960 -1.2972
C 3.2977 1.3296 0.9550
H -4.0104 0.5897 1.8991
C -2.6017 0.9069 0.3239
N -1.2737 0.4769 -0.0958
C 1.8900 1.1229 -0.9878
H 0.3555 -0.4439 -2.3388
C 2.8215 1.8439 -0.2445
C 1.9125 -0.6250 0.6648
H -2.5064 -0.3191 2.0826
C 2.8423 0.0931 1.4061
H 1.5253 1.5198 -1.9272
C -3.2645 0.0052 1.3602
C 1.4258 -0.1121 -0.5386
H -3.2526 0.9691 -0.5494
H -0.2287 -2.7674 -1.6092
H 3.2157 -0.3130 2.3357
H 3.1782 2.7976 -0.6072

Vibrational wavenumbers, cm⁻¹: 26, 39, 58, 68, 98, 172, 193, 215, 268, 291, 351, 354, 382, 413, 442, 480, 502, 553, 603, 616, 626, 646, 715, 756, 782, 819, 840, 868, 910, 928, 945, 989, 996, 1012, 1018, 1048, 1075, 1098, 1103, 1130, 1145, 1173, 1192, 1200, 1237, 1259, 1285, 1315, 1320, 1346, 1369, 1382, 1388, 1403, 1477, 1487, 1488, 1512, 1530, 1577, 1629, 1635, 1652, 1720, 2956, 2996, 3054, 3082, 3115, 3167, 3184, 3193, 3204, 3210, 3506, 3601, 3630, 3675
Zero-point energy: 6.430 eV
Entropy at 298.15 K (vibrations below 60 cm^-1 counted as 60): 484.9 J/(mol K)
Rotational constants (GHz): 1.203, 0.401, 0.355